## Enthalpies of isomers (calculated, isolated molecules, 298.15 K)

### C6H11Cl (±0.7 kJ/mol)

isomer: ΔH relative to the lowest isomer listed (kJ/mol)
CC(C)[C@H]1C[C@@H]1Cl: 0.0
CC(C)[C@H]1C[C@H]1Cl: 1.6

### C6H11NO (±0.8 kJ/mol)

C/N=C(/O)CC1CC1: 0.0
C/N=C(\O)CC1CC1: 2.7

### C6H9FO (±0.8 kJ/mol)

CCC(=O)/C=C/CF: 0.0
CCC(=O)/C=C\CF: 2.0

### C15H23NO4 (±4 kJ/mol)

CC(C)(C)Oc1cc(C(=O)O)cc(C(C)(C)C)c1NO: 0.0
OCC[C@]12CCC[C@H]1C[C@H](CO)[C@@H]2Oc1cc(O)c[nH]1: 5.4
CCO[C@H]1OCCC[C@@H]1Cc1ccc(C)c(NO)c1O: 74.2

### C8H13N5O2 (±3 kJ/mol)

NC(=O)[C@H](NC1CNC1)n1ccc(O)n1: 0.0
CC[C@H](NC(C)=O)c1cnnnc1NO: 129.5
CC(C)(C)[C@H]1Nc2nnn(C[N+](=O)[O-])c21: 454.7

### C16H14F3NO (±1.3 kJ/mol)

FC(F)(F)[C@]1(/C=C/c2cccc3ccncc23)CCOC1: 0.0
FC(F)(F)[C@]1(/C=C\c2cccc3ccncc23)CCOC1: 10.6